# Conformers of CCc1cc(Cl)c2c(CCN[C@@H]3C[C@@H](Cl)CS3)nnnc2c1, calculated (gas phase, atoms numbered as in the SMILES, hydrogens last, machine-learned potential, ±0.1 kcal/mol)

| conformer | shape | ΔE (kcal/mol) |
| --- | --- | --- |
| 1 | C1-C2-C3-C4 -76°; C7-C8-C9-C10 81°; C8-C9-C10-N11 66°; C9-C10-N11-C12 -135°; C10-N11-C12-C13 180°; hydrogen bond N11-H···N18 2.27 Å | 0.00 |
| 2 | C1-C2-C3-C4 -178°; C7-C8-C9-C10 80°; C8-C9-C10-N11 66°; C9-C10-N11-C12 -135°; C10-N11-C12-C13 180°; hydrogen bond N11-H···N18 2.28 Å | 0.32 |
| 3 | C1-C2-C3-C4 76°; C7-C8-C9-C10 62°; C8-C9-C10-N11 44°; C9-C10-N11-C12 -164°; C10-N11-C12-C13 178° | 1.25 |
| 4 | C1-C2-C3-C4 77°; C7-C8-C9-C10 178°; C8-C9-C10-N11 70°; C9-C10-N11-C12 171°; C10-N11-C12-C13 -87°; hydrogen bond N11-H···N18 2.29 Å | 1.57 |
| 5 | C1-C2-C3-C4 -76°; C7-C8-C9-C10 -178°; C8-C9-C10-N11 -71°; C9-C10-N11-C12 -176°; C10-N11-C12-C13 -69°; hydrogen bond N11-H···N18 2.28 Å | 2.06 |